Computed geometry (isolated molecules, Å, at the energy minimum)

21
C8H10O3
O -0.30 0.57 1.84
H 0.34 1.06 -5.07
H 1.53 -2.90 1.98
H 1.23 -1.68 -0.05
O 0.40 -1.78 3.20
C 0.62 -1.36 0.80
C -0.25 1.19 -4.20
H 2.19 -1.29 2.27
C 1.26 -1.85 2.09
C -1.80 1.55 -2.06
H -1.94 1.31 0.09
H -0.31 1.53 1.87
C -1.27 1.15 -0.75
C -0.06 0.60 -0.58
O -2.90 2.04 -2.18
H 0.00 -0.90 3.19
H -0.37 -1.80 0.69
H 0.57 0.44 -1.45
H 1.50 0.59 0.84
C 0.50 0.16 0.74
C -0.94 1.35 -3.23

Structure: C#CC(=O)/C=C/[C@@H](O)CCO

21
C8H10O3
O -0.11 1.54 -0.33
H -3.60 -2.65 4.10
H 1.96 -0.80 -1.47
H -0.40 -0.42 -0.91
C -0.15 -0.72 1.85
C 0.72 -0.37 0.90
H 2.12 0.59 -3.42
H 0.21 -1.15 2.78
C -1.61 -0.59 1.72
C 1.59 0.23 -1.37
O -2.16 0.13 0.91
H 1.78 -0.51 1.11
H -0.98 1.45 0.08
H 2.38 0.82 -0.90
H 0.40 0.30 -3.16
C -2.40 -1.39 2.65
C -3.03 -2.07 3.42
C 1.28 0.80 -2.75
C 0.38 0.21 -0.46
O 1.11 2.20 -2.74
H 0.52 2.39 -2.01

Structure: C#CC(=O)/C=C\[C@@H](O)CCO

11
C2H6FPS
S 0.73 1.00 -2.01
H 1.27 -0.69 0.73
P 0.52 1.49 0.04
H -1.77 -0.54 0.40
C 0.31 -0.17 0.82
H 0.14 0.01 1.88
F -0.83 -2.25 0.87
H -0.65 -1.19 -0.82
H -0.86 1.80 -0.03
H 1.94 1.54 -2.11
C -0.80 -1.01 0.24

Structure: FCC[P@@H]S

27
C8H17FO
H -0.16 3.04 -2.47
H 1.94 -1.46 -0.38
C 0.06 -0.75 0.36
H -1.59 2.03 -2.31
C 1.57 -0.87 0.46
C -0.40 2.27 0.16
H 2.03 0.12 0.40
H -1.80 -1.84 1.90
H 1.14 1.47 -1.08
H -0.02 -0.59 -1.76
H 3.10 -1.62 1.79
C 0.05 1.43 -1.03
H 1.56 -2.51 1.86
H -1.48 -0.06 -0.96
H -2.05 -3.22 0.81
H -0.18 1.43 -3.19
C -0.39 -0.03 -0.90
O -0.44 -2.09 0.36
H -1.48 2.21 0.28
F 1.62 -0.75 2.83
C -0.50 2.02 -2.33
H -0.14 3.32 0.01
H 0.06 1.95 1.09
C -1.76 -2.17 0.86
C 2.02 -1.53 1.74
H -0.31 -0.24 1.25
H -2.46 -1.59 0.27

Structure: CO[C@@H](CCF)CC(C)C

30
C13H15NO
H 2.35 -3.52 -0.22
H -1.70 0.69 1.64
C -0.54 -0.50 -0.20
H -2.58 2.08 3.08
H 0.36 -1.05 -3.41
O -3.09 2.95 -0.03
C 3.58 -2.01 1.43
C -0.89 0.55 -2.73
C -2.74 2.26 0.91
H 3.43 0.46 0.75
H 3.70 -3.07 1.59
H 0.58 -3.19 -1.67
C 0.90 -2.33 -1.09
N -1.91 1.18 0.79
C -0.11 -0.58 -2.56
H -2.11 2.06 -1.78
H 4.19 -1.34 2.03
C -3.22 2.52 2.32
C 2.71 -1.54 0.53
C 1.96 -2.51 -0.27
H -0.41 -0.93 0.79
C 2.59 -0.06 0.30
H 1.67 0.35 0.72
H 2.57 0.17 -0.77
H -4.22 2.10 2.42
H -3.29 3.59 2.46
C -1.50 1.18 -1.64
C 0.09 -1.11 -1.28
H -1.03 0.97 -3.72
C -1.33 0.64 -0.37

Structure: C=C(C)/C=C\c1cccc(NC(C)=O)c1

26
C8H13F3O2
H 1.86 0.21 0.42
C 1.06 -2.41 0.53
O -1.68 2.66 -0.82
H -0.42 0.04 2.47
C -0.77 1.68 -1.19
C 0.89 -0.00 -0.02
H -1.21 -1.62 -0.81
C 0.22 -1.15 0.77
C 0.11 2.22 -2.32
H -1.85 -0.54 0.44
C 0.18 -0.84 2.26
H -1.36 3.00 0.03
C 0.09 1.27 0.02
H -1.64 -2.25 0.77
H 1.19 -0.66 2.64
H 1.03 -0.32 -1.05
C -1.20 -1.40 0.26
H -0.25 -1.68 2.80
F 0.88 3.23 -1.90
H 0.65 -3.25 1.09
H 1.08 -2.67 -0.52
H -1.28 0.81 -1.59
H 2.09 -2.25 0.87
F -0.63 2.66 -3.33
O 0.04 1.99 1.00
F 0.92 1.27 -2.80

Structure: CC(C)(C)CC(=O)[C@@H](O)C(F)(F)F